Geometry, computed (gas phase, Å, at the energy minimum):

CC(=O)C[C@H](CN)OC(C)=O, C7H13NO3:

24
CC(=O)C[C@H](CN)OC(C)=O
C -0.6864 -0.8285 -2.1324
C -1.3931 0.2897 3.1732
H 0.0707 -0.3372 -4.0646
C 1.9158 0.0541 0.1705
H -1.5968 -0.9671 -4.0441
N 1.9261 1.5134 0.1152
H 1.8145 1.8207 -0.8420
C -0.5533 0.0796 0.7703
O 0.3479 -1.2166 2.5648
C -0.8792 -0.3340 -3.5353
O -1.2898 -1.7395 -1.6261
H -1.2411 0.6922 -3.5096
H -1.5302 -0.2428 0.4035
H 0.5398 -1.5728 -0.0578
H -0.5302 1.1697 0.7388
H -1.1229 1.3419 3.2690
H -2.4134 0.2517 2.7927
H 2.8160 1.8680 0.4358
H 2.1865 -0.2634 1.1752
C -0.4463 -0.3730 2.2076
O 0.2554 -0.1099 -1.4948
H -1.3349 -0.1926 4.1436
H 2.6125 -0.4167 -0.5305
C 0.5323 -0.4869 -0.1229

Rotational constants (GHz): 1.542, 0.682, 0.550

CC(=O)C[C@H](CN)[Si](C)(C)C, C8H19NOSi:

30
CC(=O)C[C@H](CN)[Si](C)(C)C
H -0.0400 2.3599 -0.8611
H 0.6694 -3.6031 -1.3663
C -0.4495 -2.1784 1.2703
H -0.3931 -1.5305 2.1426
H -0.7677 -2.7487 -1.9173
H 0.9521 3.2300 2.5818
H -1.9292 0.3235 0.6664
N -2.4444 1.4884 -0.9724
H 1.6053 3.5631 0.9524
H 1.4475 1.4516 -0.7060
H -2.4649 1.4313 -1.9832
H -0.2711 0.1556 -1.8700
C -1.8206 0.2828 -0.4177
H -2.3107 -0.6399 -0.7527
O 0.2581 0.8890 1.9301
H 0.0031 -3.1402 1.5203
H -3.4071 1.5553 -0.6694
C 0.4036 1.4894 -0.3750
H 2.7147 -2.1584 0.4095
H 2.4008 -0.5462 1.0507
H -0.1039 3.8046 1.2699
C 2.2539 -1.1943 0.1869
H -1.5011 -2.3625 1.0443
C -0.3357 0.2118 -0.7746
H 0.8229 -2.2649 -2.5044
C 0.7551 3.1786 1.5158
C 0.4490 1.7620 1.1087
C 0.2772 -2.6188 -1.6278
H 2.7890 -0.7656 -0.6626
Si 0.4372 -1.4252 -0.1894

Rotational constants (GHz): 1.146, 0.711, 0.562

CC(=O)CC[C@H](Br)CN, C6H12BrNO:

21
CC(=O)CC[C@H](Br)CN
H -1.0119 0.3652 1.5729
C -1.1054 0.1657 -1.0954
C 1.2075 -1.1596 0.8266
H -0.0058 0.1887 -2.9139
C -0.2007 0.9738 1.1674
H -1.6625 -0.4404 -3.0687
H 0.4653 -2.9892 1.3395
H -1.3535 1.3103 -2.8931
N 0.1997 -2.0198 1.4299
H 0.4066 1.6488 -0.8060
H -0.6876 -1.8994 0.9577
H 1.2492 0.1483 2.5110
H 2.1945 -1.5549 1.0603
C -1.0411 0.3107 -2.5919
H -1.2086 2.1112 -0.3550
O -1.6465 -0.7864 -0.5721
H 1.1427 -1.0869 -0.2659
H -0.1795 1.9030 1.7347
C 1.0971 0.2277 1.4386
C -0.4878 1.2897 -0.2937
Br 2.6283 1.2935 0.8171

Rotational constants (GHz): 1.585, 0.668, 0.547